## Isomers, computed (isolated molecules, 298.15 K, machine-learned potential, ±1.1 kJ/mol)

### C10H14O4

isomer,enthalpy above the lowest of these (kJ/mol)
C=CO[C@@H](/C=C/CC(C)=O)OC(C)=O,7.2
C=CO[C@@H](/C=C\CC(C)=O)OC(C)=O,0.0

### C12H26N4O2S

isomer,enthalpy above the lowest of these (kJ/mol)
CN(C)[C@@H]1CC[C@H](S(=O)(=O)[C@@H]2CCNCN2)C[C@@H]1N,36.1
CN(C)[C@@H]1CC[C@H](S(=O)(=O)[C@@H]2CCNCN2)C[C@H]1N,19.1
CN(C)[C@@H]1CC[C@@H](S(=O)(=O)[C@@H]2CCNCN2)C[C@H]1N,16.7
CN(C)[C@@H]1CC[C@@H](S(=O)(=O)[C@@H]2CCNCN2)C[C@@H]1N,0.0

### C11H20O2

isomer,enthalpy above the lowest of these (kJ/mol)
CC(C)[C@@H]1C[C@@H](C(C)(C)C)OC1=O,3.6
CC(C)[C@@H]1C[C@H](C(C)(C)C)OC1=O,0.0

### C8H16BrNO

isomer,enthalpy above the lowest of these (kJ/mol)
NC[C@@H]1CC[C@H](CO)C[C@@H]1Br,12.2
NC[C@@H]1CC[C@H](CO)C[C@H]1Br,9.9
NC[C@@H]1CC[C@@H](CO)C[C@H]1Br,1.6
NC[C@@H]1CC[C@@H](CO)C[C@@H]1Br,0.0

### C5H8FNO2

isomer,enthalpy above the lowest of these (kJ/mol)
O=[N+]([O-])[C@@H]1CC[C@@H](F)C1,241.8
O=C1C[C@@H](F)CCN1O,100.3
COC(F)(CC#N)OC,72.1
O=CCNC(=O)CCF,8.6
CC(=O)N[C@@H](C=O)CF,0.0

### C13H14O4

isomer,enthalpy above the lowest of these (kJ/mol)
COC(=O)COC(=O)/C=C\Cc1ccccc1,3.3
COC(=O)COC(=O)/C=C/Cc1ccccc1,0.0